# Conformers, computed (gas phase, atoms numbered as in the SMILES, hydrogens last, from a machine-learned potential, ±0.4 kJ/mol)

## CC(=O)OCCC(=O)O

{"conformer": "1", "shape": "C1-C2-O4-C5 -179°; C2-O4-C5-C6 -80°; O4-C5-C6-C7 -176°; C5-C6-C7-O8 1°; C6-C7-O9-H17 180°", "delta_e_kj_per_mol": 0.0}
{"conformer": "2", "shape": "C1-C2-O4-C5 177°; C2-O4-C5-C6 -176°; O4-C5-C6-C7 69°; C5-C6-C7-O8 20°; C6-C7-O9-H17 -178°", "delta_e_kj_per_mol": 0.1}
{"conformer": "3", "shape": "C1-C2-O4-C5 -180°; C2-O4-C5-C6 80°; O4-C5-C6-C7 69°; C5-C6-C7-O8 23°; C6-C7-O9-H17 -177°", "delta_e_kj_per_mol": 0.1}
{"conformer": "4", "shape": "C1-C2-O4-C5 176°; C2-O4-C5-C6 -78°; O4-C5-C6-C7 -54°; C5-C6-C7-O8 114°; C6-C7-O9-H17 178°", "delta_e_kj_per_mol": 1.1}
{"conformer": "5", "shape": "C1-C2-O4-C5 -180°; C2-O4-C5-C6 180°; O4-C5-C6-C7 -180°; C5-C6-C7-O8 0°; C6-C7-O9-H17 180°", "delta_e_kj_per_mol": 2.2}

## CC(=O)[C@H](NC(=O)c1ccccc1)[N+](=O)[O-]

{"conformer": "1", "shape": "C1-C2-C4-N5 -164°; C2-C4-N5-C6 176°; C4-N5-C6-O7 -6°; N5-C6-C8-C9 -162°; C2-C4-N14-O15 97°", "delta_e_kj_per_mol": 0.0}
{"conformer": "2", "shape": "C1-C2-C4-N5 -145°; C2-C4-N5-C6 64°; C4-N5-C6-O7 8°; N5-C6-C8-C9 -18°; C2-C4-N14-O15 -74°", "delta_e_kj_per_mol": 12.1}
{"conformer": "3", "shape": "C1-C2-C4-N5 -159°; C2-C4-N5-C6 81°; C4-N5-C6-O7 9°; N5-C6-C8-C9 161°; C2-C4-N14-O15 -82°", "delta_e_kj_per_mol": 12.8}
{"conformer": "4", "shape": "C1-C2-C4-N5 121°; C2-C4-N5-C6 -45°; C4-N5-C6-O7 7°; N5-C6-C8-C9 -154°; C2-C4-N14-O15 -66°", "delta_e_kj_per_mol": 14.6}
{"conformer": "5", "shape": "C1-C2-C4-N5 5°; C2-C4-N5-C6 79°; C4-N5-C6-O7 0°; N5-C6-C8-C9 162°; C2-C4-N14-O15 -90°", "delta_e_kj_per_mol": 22.7}

## CCN1CCO[C@H](S)C1

{"conformer": "1", "shape": "C1-C2-N3-C4 170°; O6-C7-S8-H20 -91°; C2 on N3 equatorial; S8 on C7 axial", "delta_e_kj_per_mol": 0.0}
{"conformer": "2", "shape": "C1-C2-N3-C4 170°; O6-C7-S8-H20 75°; C2 on N3 equatorial; S8 on C7 axial", "delta_e_kj_per_mol": 3.3}

## C=C[C@H](CO)OP(=O)(O)O

{"conformer": "1", "shape": "C1-C2-C3-C4 -116°; C2-C3-C4-O5 167°; C3-C4-O5-H17 73°; C2-C3-O6-P7 -168°; C3-O6-P7-O8 -69°; hydrogen bond O5-H···O8 1.90 Å", "delta_e_kj_per_mol": 0.0}
{"conformer": "2", "shape": "C1-C2-C3-C4 -113°; C2-C3-C4-O5 179°; C3-C4-O5-H17 -178°; C2-C3-O6-P7 -138°; C3-O6-P7-O8 38°; hydrogen bond O10-H···O5 1.85 Å", "delta_e_kj_per_mol": 0.8}
{"conformer": "3", "shape": "C1-C2-C3-C4 -110°; C2-C3-C4-O5 -72°; C3-C4-O5-H17 46°; C2-C3-O6-P7 66°; C3-O6-P7-O8 -35°; hydrogen bond O9-H···O5 1.99 Å", "delta_e_kj_per_mol": 3.7}
{"conformer": "4", "shape": "C1-C2-C3-C4 140°; C2-C3-C4-O5 174°; C3-C4-O5-H17 80°; C2-C3-O6-P7 94°; C3-O6-P7-O8 68°; hydrogen bond O5-H···O8 1.93 Å", "delta_e_kj_per_mol": 4.1}
{"conformer": "5", "shape": "C1-C2-C3-C4 -118°; C2-C3-C4-O5 176°; C3-C4-O5-H17 59°; C2-C3-O6-P7 -126°; C3-O6-P7-O8 32°", "delta_e_kj_per_mol": 5.7}

## O=C/C(CC1CCC1)=N\O

{"conformer": "1", "shape": "O1-C2-C3-C4 -3°; C2-C3-C4-C5 -75°; C3-C4-C5-C6 -67°; C3-N9-O10-H21 -180°", "delta_e_kj_per_mol": 0.0}
{"conformer": "2", "shape": "O1-C2-C3-C4 -8°; C2-C3-C4-C5 -84°; C3-C4-C5-C6 174°; C3-N9-O10-H21 -179°", "delta_e_kj_per_mol": 2.0}
{"conformer": "3", "shape": "O1-C2-C3-C4 1°; C2-C3-C4-C5 -175°; C3-C4-C5-C6 174°; C3-N9-O10-H21 180°", "delta_e_kj_per_mol": 2.7}
{"conformer": "4", "shape": "O1-C2-C3-C4 -5°; C2-C3-C4-C5 -75°; C3-C4-C5-C6 -72°; C3-N9-O10-H21 -180°", "delta_e_kj_per_mol": 2.7}
{"conformer": "5", "shape": "O1-C2-C3-C4 -2°; C2-C3-C4-C5 -89°; C3-C4-C5-C6 -61°; C3-N9-O10-H21 -179°", "delta_e_kj_per_mol": 5.2}

## C=C[C@H](CC(=O)O)OC(=O)COC(C)=O

{"conformer": "1", "shape": "C1-C2-C3-C4 118°; C2-C3-C4-C5 69°; C3-C4-C5-O6 6°; C4-C5-O7-H22 -179°; C2-C3-O8-C9 -160°", "delta_e_kj_per_mol": 0.0}
{"conformer": "2", "shape": "C1-C2-C3-C4 -109°; C2-C3-C4-C5 73°; C3-C4-C5-O6 20°; C4-C5-O7-H22 -178°; C2-C3-O8-C9 -159°", "delta_e_kj_per_mol": 2.6}
{"conformer": "3", "shape": "C1-C2-C3-C4 -120°; C2-C3-C4-C5 -62°; C3-C4-C5-O6 8°; C4-C5-O7-H22 -179°; C2-C3-O8-C9 -81°", "delta_e_kj_per_mol": 3.1}
{"conformer": "4", "shape": "C1-C2-C3-C4 -111°; C2-C3-C4-C5 79°; C3-C4-C5-O6 19°; C4-C5-O7-H22 -178°; C2-C3-O8-C9 65°", "delta_e_kj_per_mol": 7.3}
{"conformer": "5", "shape": "C1-C2-C3-C4 120°; C2-C3-C4-C5 -59°; C3-C4-C5-O6 -76°; C4-C5-O7-H22 -178°; C2-C3-O8-C9 -160°", "delta_e_kj_per_mol": 7.9}